Calculated positions (Å), relaxed molecules. Atoms in the order of the SMILES, hydrogens last

**CC(C)C[C@@H](CO)[Si](C)(C)C**

Angles: C1–C2–C3 110°, C1–C2–C4 112°, C3–C2–C4 109°, C2–C4–C5 117°, C4–C5–C6 113°, C4–C5–Si8 111°, C6–C5–Si8 112°, C5–C6–O7 108°, C5–Si8–C9 108°, C5–Si8–C10 112°, C5–Si8–C11 110°, C9–Si8–C10 109°, C9–Si8–C11 109°, C10–Si8–C11 110°

atom x y z
C1 1.048 0.434 -2.866
C2 0.596 -0.841 -2.165
C3 1.533 -1.994 -2.510
C4 0.531 -0.673 -0.646
C5 -0.374 0.449 -0.119
C6 -1.816 0.299 -0.569
O7 -2.352 -0.875 0.042
Si8 -0.217 0.620 1.761
C9 1.404 1.487 2.117
C10 -0.216 -1.044 2.607
C11 -1.626 1.663 2.415
H12 1.153 0.272 -3.939
H13 0.344 1.254 -2.722
H14 2.018 0.754 -2.480
H15 -0.402 -1.103 -2.528
H16 1.219 -2.914 -2.018
H17 1.558 -2.175 -3.584
H18 2.550 -1.768 -2.183
H19 0.204 -1.621 -0.211
H20 1.553 -0.506 -0.285
H21 -0.022 1.407 -0.523
H22 -2.392 1.178 -0.265
H23 -1.883 0.216 -1.658
H24 -3.246 -1.004 -0.280
H25 1.563 1.589 3.193
H26 2.251 0.931 1.712
H27 1.422 2.488 1.682
H28 0.639 -1.647 2.300
H29 -1.123 -1.596 2.366
H30 -0.162 -0.921 3.691
H31 -1.665 2.638 1.924
H32 -2.584 1.165 2.261
H33 -1.508 1.837 3.486

**N#Cc1ccc(/C=C/[C@@H]2C[C@H]2[N+](=O)[O-])cc1**

Angles: N1–C2–C3 180°, C2–C3–C4 120°, C2–C3–C16 120°, C4–C3–C16 120°, C3–C4–C5 120°, C4–C5–C6 121°, C5–C6–C7 119°, C5–C6–C15 119°, C7–C6–C15 123°, C6–C7–C8 126°, C7–C8–C9 124°, C8–C9–C10 123°, C8–C9–C11 118°, C10–C9–C11 60°, C9–C10–C11 61°, C9–C11–C10 60°, C9–C11–N12 117°, C10–C11–N12 118°, C11–N12–O13 117°, C11–N12–O14 118°, O13–N12–O14 125°, C6–C15–C16 121°, C3–C16–C15 120°

atom x y z
N1 4.214 -3.820 3.440
C2 3.425 -3.157 2.910
C3 2.448 -2.338 2.254
C4 1.123 -2.351 2.686
C5 0.184 -1.563 2.040
C6 0.543 -0.743 0.966
C7 -0.489 0.084 0.332
C8 -0.265 1.139 -0.459
C9 -1.330 1.944 -1.095
C10 -2.708 1.416 -1.330
C11 -1.771 1.568 -2.490
N12 -2.023 2.660 -3.430
O13 -1.714 2.463 -4.595
O14 -2.515 3.691 -2.993
C15 1.876 -0.750 0.536
C16 2.822 -1.534 1.172
H17 0.838 -2.977 3.519
H18 -0.844 -1.573 2.377
H19 -1.513 -0.184 0.567
H20 0.751 1.461 -0.662
H21 -1.274 3.015 -0.952
H22 -3.514 2.129 -1.280
H23 -2.939 0.401 -1.048
H24 -1.350 0.711 -2.987
H25 2.173 -0.153 -0.313
H26 3.847 -1.540 0.833

**C=C(/C=C/C(C)(C)C)c1ccncc1**

Angles: C1–C2–C3 121°, C1–C2–C9 120°, C3–C2–C9 118°, C2–C3–C4 124°, C3–C4–C5 127°, C4–C5–C6 113°, C4–C5–C7 108°, C4–C5–C8 108°, C6–C5–C7 109°, C6–C5–C8 109°, C7–C5–C8 109°, C2–C9–C10 121°, C2–C9–C14 121°, C10–C9–C14 117°, C9–C10–C11 119°, C10–C11–N12 124°, C11–N12–C13 117°, N12–C13–C14 124°, C9–C14–C13 119°

atom x y z
C1 -1.560 -2.816 -0.578
C2 -0.885 -1.657 -0.597
C3 -0.600 -0.925 0.636
C4 0.060 0.240 0.690
C5 0.382 1.036 1.926
C6 -0.133 0.379 3.200
C7 -0.251 2.424 1.778
C8 1.903 1.190 2.011
C9 -0.411 -1.085 -1.884
C10 -1.208 -0.215 -2.622
C11 -0.719 0.301 -3.816
N12 0.489 0.018 -4.311
C13 1.248 -0.814 -3.593
C14 0.851 -1.382 -2.389
H15 -1.771 -3.359 -1.489
H16 -1.910 -3.236 0.355
H17 -0.965 -1.388 1.546
H18 0.414 0.679 -0.239
H19 0.125 0.994 4.061
H20 -1.218 0.266 3.180
H21 0.313 -0.607 3.345
H22 0.012 3.052 2.631
H23 0.102 2.918 0.873
H24 -1.337 2.351 1.725
H25 2.174 1.813 2.865
H26 2.298 1.660 1.110
H27 2.384 0.219 2.127
H28 -2.195 0.055 -2.273
H29 -1.327 0.975 -4.406
H30 2.224 -1.039 -4.004
H31 1.513 -2.048 -1.854

**N#C[SiH2]OCc1ccco1**

Angles: N1–C2–Si3 179°, C2–Si3–O4 111°, Si3–O4–C5 126°, O4–C5–C6 113°, C5–C6–C7 134°, C5–C6–O10 116°, C7–C6–O10 110°, C6–C7–C8 106°, C7–C8–C9 106°, C8–C9–O10 111°, C6–O10–C9 107°

atom x y z
N1 2.580 -1.003 -0.974
C2 1.853 -1.385 -0.155
Si3 0.707 -1.987 1.175
O4 -0.846 -1.766 0.757
C5 -1.541 -0.516 0.725
C6 -0.839 0.516 -0.068
C7 -0.976 0.986 -1.333
C8 0.074 1.938 -1.527
C9 0.770 1.969 -0.366
O10 0.227 1.116 0.542
H11 0.913 -3.431 1.292
H12 1.079 -1.257 2.395
H13 -1.686 -0.166 1.748
H14 -2.512 -0.714 0.280
H15 -1.727 0.682 -2.041
H16 0.285 2.512 -2.410
H17 1.638 2.510 -0.041

**CC(C)C/C(O)=C\C1CC1**

Angles: C1–C2–C3 111°, C1–C2–C4 110°, C3–C2–C4 111°, C2–C4–C5 113°, C4–C5–O6 111°, C4–C5–C7 127°, O6–C5–C7 123°, C5–C7–C8 125°, C7–C8–C9 121°, C7–C8–C10 119°, C9–C8–C10 60°, C8–C9–C10 60°, C8–C10–C9 60°

atom x y z
C1 -1.681 2.387 -1.154
C2 -1.357 0.900 -1.158
C3 -0.212 0.600 -2.117
C4 -1.020 0.439 0.267
C5 -0.844 -1.037 0.381
O6 -2.045 -1.681 0.230
C7 0.306 -1.694 0.576
C8 1.640 -1.055 0.712
C9 1.927 -0.107 1.847
C10 2.536 -1.478 1.843
H11 -0.825 2.963 -0.795
H12 -2.529 2.606 -0.505
H13 -1.921 2.737 -2.158
H14 -2.242 0.349 -1.486
H15 0.687 1.141 -1.815
H16 -0.466 0.910 -3.130
H17 0.026 -0.463 -2.135
H18 -1.831 0.736 0.936
H19 -0.109 0.938 0.599
H20 -1.892 -2.628 0.279
H21 0.274 -2.780 0.606
H22 2.153 -0.830 -0.216
H23 2.572 0.738 1.656
H24 1.123 0.078 2.544
H25 2.135 -2.200 2.539
H26 3.595 -1.566 1.650

**O=C[C@@H](/C=C/Cl)c1ccc(F)cc1**

Angles: O1–C2–C3 125°, C2–C3–C4 111°, C2–C3–C7 109°, C4–C3–C7 115°, C3–C4–C5 124°, C4–C5–Cl6 122°, C3–C7–C8 121°, C3–C7–C13 120°, C8–C7–C13 119°, C7–C8–C9 121°, C8–C9–C10 118°, C9–C10–F11 119°, C9–C10–C12 122°, F11–C10–C12 119°, C10–C12–C13 118°, C7–C13–C12 121°

atom x y z
O1 -1.918 -2.766 0.580
C2 -0.809 -2.381 0.311
C3 -0.497 -1.265 -0.673
C4 -1.749 -0.737 -1.314
C5 -1.985 0.555 -1.509
Cl6 -3.418 1.121 -2.285
C7 0.357 -0.225 0.011
C8 1.568 0.186 -0.539
C9 2.345 1.157 0.085
C10 1.890 1.702 1.269
F11 2.630 2.640 1.879
C12 0.695 1.314 1.851
C13 -0.069 0.348 1.211
H14 0.082 -2.827 0.787
H15 0.118 -1.742 -1.447
H16 -2.478 -1.470 -1.635
H17 -1.318 1.346 -1.203
H18 1.907 -0.249 -1.469
H19 3.283 1.488 -0.334
H20 0.378 1.765 2.780
H21 -1.013 0.042 1.645